Electron affinities of radicals (computed, gas phase, 298.15 K, ±0.5 kcal/mol):

radical: anion | electron affinity (kcal/mol)
Cc1ccc([O])cc1: Cc1ccc([O-])cc1 | 49.0
N#C[N]C(=S)N[N+](=O)[O-]: N#C[N-]C(=S)N[N+](=O)[O-] | 95.6
COCC(Cl)C[O]: COCC(Cl)C[O-] | 55.3
C=CC=CC(=C)C[O]: C=CC=CC(=C)C[O-] | 49.1